**Reaction enthalpies from bond strengths (computed, isolated molecules, 298.15 K, bond dissociation enthalpies in kJ/mol, from a machine-learned potential, ±2 kJ/mol)**

OC1CC2SCNC2O1 + ClCl (chlorine) → OC1CC2(Cl)SCNC2O1 + Cl (hydrogen chloride); broken C-H in OC1CC2SCNC2O1 401, Cl-Cl in ClCl (chlorine) 242; formed C-Cl in OC1CC2(Cl)SCNC2O1 327, H-Cl in Cl (hydrogen chloride) 431; ΔH 643 - 758 = -115 kJ/mol

OC1CCC(C(F)F)N1 + CCl (chloromethane) → CC1CCC(O)N1 + FC(F)Cl; broken C-C in OC1CCC(C(F)F)N1 375, C-Cl in CCl (chloromethane) 350; formed C-C in CC1CCC(O)N1 349, C-Cl in FC(F)Cl 361; ΔH 725 - 710 = 15 kJ/mol

OC1CCCC1C(F)F + ClCl (chlorine) → Cl (hydrogen chloride) + OC1CCC(Cl)C1C(F)F; broken H-C in OC1CCCC1C(F)F 405, Cl-Cl in ClCl (chlorine) 242; formed H-Cl in Cl (hydrogen chloride) 431, C-Cl in OC1CCC(Cl)C1C(F)F 340; ΔH 647 - 771 = -124 kJ/mol